Geometry of CN(C)C/C=C\CN(C)C, C8H18N2 (computed, isolated molecules, Å, at the energy minimum)

28
CN(C)C/C=C\CN(C)C C8H18N2
C 0.7236 -1.9182 1.2782
N 0.1245 -2.6029 0.1468
C 1.0927 -3.4941 -0.4627
C -0.3664 -1.6434 -0.8356
C -1.5350 -0.8744 -0.3023
C -1.7098 0.4496 -0.2974
C -0.7817 1.4980 -0.8266
N -0.5516 2.5480 0.1591
C 0.1555 3.6576 -0.4517
C 0.2084 2.0370 1.2857
H -0.0084 -1.2630 1.7452
H 1.5924 -1.3084 0.9798
H 1.0536 -2.6502 2.0133
H 1.9715 -2.9552 -0.8522
H 1.4368 -4.2166 0.2755
H 0.6291 -4.0361 -1.2854
H -0.6902 -2.2127 -1.7105
H 0.4393 -0.9718 -1.1696
H -2.3167 -1.4961 0.1207
H -2.6259 0.8438 0.1284
H -1.2443 1.9687 -1.6978
H 0.1692 1.0595 -1.1660
H -0.4320 4.0615 -1.2746
H 0.3054 4.4450 0.2849
H 1.1421 3.3598 -0.8421
H 1.2021 1.6691 0.9810
H 0.3454 2.8287 2.0202
H -0.3296 1.2167 1.7556

Rotational constants (GHz): 2.503, 0.585, 0.542